Calculated positions (Å), relaxed positions (Å), forces (meV/Å, ±9) and work on the way back, half of force times distance (meV), distorted molecules. Atoms in the order of the SMILES, hydrogens last

## O=Cc1ncccc1OC(F)(F)F

Positions:
O1 1.517 -0.140 -2.347
C2 1.255 -1.110 -1.712
C3 0.519 -0.942 -0.384
N4 0.128 -2.091 0.171
C5 -0.478 -2.053 1.379
C6 -0.771 -0.852 2.024
C7 -0.278 0.342 1.403
C8 0.314 0.354 0.188
O9 0.740 1.458 -0.377
C10 -0.194 2.229 -1.031
F11 -0.883 1.439 -1.923
F12 0.410 3.164 -1.654
F13 -1.045 2.757 -0.255
H14 1.285 -2.116 -2.044
H15 -0.824 -2.923 1.702
H16 -1.200 -0.891 2.935
H17 -0.531 1.315 1.979

Relaxed positions:
O1 1.576 -0.179 -2.446
C2 1.195 -1.072 -1.731
C3 0.515 -0.902 -0.411
N4 0.154 -2.061 0.153
C5 -0.458 -2.031 1.334
C6 -0.730 -0.852 2.021
C7 -0.349 0.353 1.451
C8 0.273 0.321 0.213
O9 0.721 1.501 -0.357
C10 -0.196 2.214 -1.051
F11 -0.839 1.481 -1.952
F12 0.432 3.197 -1.655
F13 -1.126 2.738 -0.243
H14 1.316 -2.135 -1.994
H15 -0.739 -2.989 1.749
H16 -1.221 -0.881 2.981
H17 -0.522 1.300 1.938

Forces:
O1 1124 643 -1396
C2 -2266 1083 1962
C3 724 -155 -456
N4 244 580 368
C5 713 4104 -2088
C6 2867 48 -3905
C7 -2447 1258 3546
C8 -479 -3756 535
O9 664 2743 -1233
C10 594 -3047 -1527
F11 547 807 686
F12 1170 1019 -1131
F13 -2094 868 2047
H14 564 -1356 -484
H15 -1218 -3639 1590
H16 -1444 339 2758
H17 739 -1540 -1275

Work:
O1 90
C2 70
C3 2
N4 9
C5 99
C6 65
C7 179
C8 78
O9 40
C10 38
F11 19
F12 30
F13 89
H14 10
H15 106
H16 80
H17 41

Sum of the work: 1044 meV. Energy above the relaxed shape: 1030 meV

## C=C[C@H](OC(C)=N)c1ccc(C#N)cc1

Positions:
C1 2.124 -0.295 2.650
C2 1.704 0.595 1.754
C3 0.350 0.613 1.113
O4 -0.394 -0.507 1.610
C5 -1.741 -0.414 1.538
C6 -2.368 -1.687 2.010
N7 -2.307 0.639 1.114
C8 0.444 0.538 -0.394
C9 -0.194 1.482 -1.192
C10 -0.112 1.406 -2.576
C11 0.608 0.367 -3.166
C12 0.693 0.276 -4.596
N13 0.762 0.199 -5.749
C14 1.246 -0.589 -2.372
C15 1.165 -0.497 -0.993
H16 1.485 -1.096 2.988
H17 3.119 -0.227 3.063
H18 2.361 1.392 1.426
H19 -0.179 1.527 1.385
H20 -2.059 -2.506 1.363
H21 -2.030 -1.917 3.019
H22 -3.322 -1.618 2.001
H23 -3.314 0.526 1.145
H24 -0.776 2.263 -0.726
H25 -0.607 2.135 -3.201
H26 1.804 -1.388 -2.841
H27 1.665 -1.227 -0.370

Relaxed positions:
C1 2.124 -0.295 2.650
C2 1.704 0.595 1.754
C3 0.350 0.613 1.113
O4 -0.394 -0.507 1.610
C5 -1.741 -0.414 1.538
C6 -2.368 -1.687 2.010
N7 -2.307 0.639 1.114
C8 0.444 0.538 -0.394
C9 -0.194 1.482 -1.192
C10 -0.112 1.406 -2.576
C11 0.608 0.367 -3.166
C12 0.693 0.276 -4.596
N13 0.762 0.199 -5.749
C14 1.246 -0.589 -2.372
C15 1.165 -0.497 -0.993
H16 1.485 -1.096 2.988
H17 3.119 -0.227 3.063
H18 2.361 1.392 1.426
H19 -0.179 1.527 1.385
H20 -2.059 -2.506 1.363
H21 -2.030 -1.917 3.019
H22 -3.451 -1.609 2.000
H23 -3.314 0.526 1.145
H24 -0.776 2.263 -0.726
H25 -0.607 2.135 -3.201
H26 1.804 -1.388 -2.841
H27 1.665 -1.227 -0.370

Forces:
C1 -1 34 -27
C2 18 -12 18
C3 -25 3 33
O4 8 30 -19
C5 159 -68 20
C6 6150 -463 72
N7 -15 0 6
C8 23 -21 -22
C9 -17 14 -20
C10 13 -21 -9
C11 0 14 -6
C12 -3 -3 -18
N13 0 5 19
C14 29 -40 -36
C15 -19 23 39
H16 -14 -16 2
H17 5 -3 3
H18 0 0 0
H19 9 -2 -8
H20 98 7 11
H21 97 5 -21
H22 -6462 481 -64
H23 -29 1 -6
H24 0 5 10
H25 2 3 7
H26 -20 25 11
H27 -1 0 2

Work:
C1 0
C2 0
C3 0
O4 0
C5 0
C6 0
N7 0
C8 0
C9 0
C10 0
C11 0
C12 0
N13 0
C14 0
C15 0
H16 0
H17 0
H18 0
H19 0
H20 0
H21 0
H22 419
H23 0
H24 0
H25 0
H26 0
H27 0

Sum of the work: 419 meV. Energy above the relaxed shape: 370 meV

## N/C=C\P

Positions:
N1 0.531 0.435 -1.708
C2 0.993 -0.100 -0.461
C3 0.320 -0.397 0.677
P4 -1.473 -0.002 0.856
H5 1.056 0.827 -2.175
H6 -0.581 0.790 -1.575
H7 2.041 -0.339 -0.622
H8 0.713 -0.813 1.386
H9 -1.364 0.552 2.116
H10 -1.989 -1.153 1.101

Relaxed positions:
N1 0.418 0.440 -1.622
C2 0.939 -0.079 -0.454
C3 0.262 -0.358 0.674
P4 -1.490 0.057 0.838
H5 1.057 0.965 -2.191
H6 -0.494 0.859 -1.546
H7 1.992 -0.325 -0.518
H8 0.804 -0.837 1.476
H9 -1.483 0.497 2.179
H10 -2.004 -1.218 1.163

Forces:
N1 -16498 -8932 13767
C2 31 391 -1853
C3 -4967 4634 -8342
P4 2100 3513 -2031
H5 11679 9231 -10538
H6 4387 -966 -971
H7 85 -116 723
H8 4692 -4457 7417
H9 -273 -83 722
H10 -1236 -3215 1108

Work:
N1 1502
C2 -3
C3 247
P4 104
H5 727
H6 143
H7 35
H8 601
H9 41
H10 148

Sum of the work: 3545 meV. Energy above the relaxed shape: 3106 meV

## O=C([SiH3])/C=C\[C@H](O)CCl

Positions:
O1 1.125 1.057 0.307
C2 1.029 0.635 -0.888
Si3 2.351 0.949 -2.274
C4 -0.251 -0.178 -1.253
C5 -0.982 -0.835 -0.259
C6 -0.658 -0.634 1.111
O7 -1.346 -1.923 1.639
C8 -1.433 0.381 1.896
Cl9 -1.324 0.404 3.509
H10 1.723 0.852 -3.805
H11 2.798 2.346 -2.143
H12 3.263 -0.155 -2.223
H13 -0.444 -0.299 -2.417
H14 -1.603 -1.538 -0.577
H15 0.354 -0.647 1.431
H16 -1.222 -1.885 2.757
H17 -0.975 1.354 1.414
H18 -2.474 0.358 1.635

Relaxed positions:
O1 1.194 1.104 0.187
C2 0.985 0.640 -0.928
Si3 2.282 0.975 -2.304
C4 -0.196 -0.205 -1.215
C5 -0.912 -0.850 -0.280
C6 -0.709 -0.802 1.202
O7 -1.249 -2.008 1.708
C8 -1.431 0.410 1.771
Cl9 -1.269 0.420 3.553
H10 1.639 0.952 -3.633
H11 2.896 2.283 -2.038
H12 3.290 -0.099 -2.235
H13 -0.443 -0.357 -2.258
H14 -1.729 -1.491 -0.591
H15 0.352 -0.710 1.441
H16 -1.217 -1.954 2.668
H17 -0.986 1.327 1.400
H18 -2.493 0.368 1.552

Forces:
O1 538 -673 -3172
C2 -2106 209 2037
Si3 -1789 417 -1903
C4 329 -220 -693
C5 4773 4826 -3478
C6 -2952 -3879 4199
O7 1681 401 4442
C8 839 3865 -6312
Cl9 814 -256 4414
H10 565 93 2150
H11 345 -225 181
H12 804 -318 225
H13 293 -20 2689
H14 -3048 -2676 -710
H15 920 1 -210
H16 -492 -174 -4706
H17 -1149 -1184 1286
H18 -364 -188 -440

Work:
O1 193
C2 6
Si3 96
C4 -1
C5 167
C6 592
O7 218
C8 451
Cl9 117
H10 166
H11 33
H12 1
H13 215
H14 134
H15 -2
H16 214
H17 13
H18 21

Sum of the work: 2635 meV. Energy above the relaxed shape: 2768 meV

## FC(F)(F)c1ccc([C@H]2C=N2)cc1

Positions:
F1 -2.891 -1.006 -2.212
C2 -1.594 -0.520 -2.549
F3 -1.856 0.690 -3.284
F4 -1.063 -1.251 -3.448
C5 -1.038 -0.284 -1.273
C6 -1.292 -0.661 -0.303
C7 -0.385 -0.503 0.908
C8 0.825 0.238 0.754
C9 1.732 0.412 2.048
C10 1.182 0.675 3.292
N11 1.620 -0.497 3.127
C12 1.203 0.654 -0.346
C13 0.357 0.296 -1.488
H14 -2.201 -1.136 -0.052
H15 -0.808 -0.822 2.002
H16 2.720 0.771 1.675
H17 0.827 1.174 4.063
H18 2.160 0.999 -0.652
H19 0.741 0.687 -2.582

Relaxed positions:
F1 -2.892 -1.026 -2.256
C2 -1.717 -0.475 -2.571
F3 -1.976 0.674 -3.210
F4 -1.128 -1.283 -3.465
C5 -0.850 -0.254 -1.370
C6 -1.247 -0.681 -0.110
C7 -0.420 -0.463 0.985
C8 0.809 0.176 0.829
C9 1.705 0.423 1.980
C10 1.195 0.645 3.319
N11 1.602 -0.534 3.194
C12 1.201 0.590 -0.445
C13 0.378 0.382 -1.541
H14 -2.196 -1.180 0.015
H15 -0.727 -0.806 1.963
H16 2.709 0.747 1.737
H17 0.710 1.276 4.048
H18 2.157 1.079 -0.577
H19 0.684 0.709 -2.524

Forces:
F1 1301 131 -1562
C2 -6451 2566 -1943
F3 389 -1551 1659
F4 1076 -1627 -135
C5 14998 12628 -29936
C6 -6692 -11168 33508
C7 -1524 528 830
C8 -3642 -4680 12151
C9 399 1516 -6051
C10 1311 -2183 -921
N11 -211 -1439 1583
C12 258 1079 -12658
C13 1150 2513 -796
H14 -860 -629 115
H15 1303 715 -3024
H16 -462 -247 818
H17 -1769 2452 3099
H18 711 674 409
H19 -1287 -1281 2854

Work:
F1 32
C2 476
F3 50
F4 -8
C5 3051
C6 3195
C7 69
C8 630
C9 209
C10 29
N11 82
C12 592
C13 141
H14 16
H15 117
H16 31
H17 205
H18 41
H19 105

Sum of the work: 9064 meV. Energy above the relaxed shape: 7689 meV

## O=C(CBr)O/N=C\OC(F)(F)F

Positions:
O1 2.010 2.118 -0.662
C2 1.920 1.208 0.072
C3 2.917 0.450 0.610
Br4 3.537 -1.124 -0.320
O5 0.612 0.429 -0.005
N6 -0.321 1.137 -0.671
C7 -1.412 0.301 -0.491
O8 -1.407 -0.968 0.092
C9 -2.601 -1.311 0.250
F10 -2.623 -2.399 0.629
F11 -3.006 -1.558 -1.211
F12 -3.588 -0.730 0.569
H13 2.630 0.042 1.788
H14 3.826 1.179 0.647
H15 -2.342 0.751 -1.257

Relaxed positions:
O1 2.028 2.198 -0.720
C2 1.870 1.205 -0.085
C3 2.936 0.486 0.695
Br4 3.482 -1.104 -0.268
O5 0.689 0.528 0.063
N6 -0.344 1.127 -0.673
C7 -1.394 0.421 -0.601
O8 -1.468 -0.748 0.097
C9 -2.675 -1.379 0.050
F10 -2.571 -2.485 0.746
F11 -3.024 -1.674 -1.197
F12 -3.639 -0.625 0.567
H13 2.577 0.159 1.664
H14 3.805 1.126 0.780
H15 -2.274 0.768 -1.119

Forces:
O1 439 1956 137
C2 -5934 -913 -4483
C3 4813 -1899 6559
Br4 -413 230 -199
O5 4391 917 1917
N6 -4740 -4148 1317
C7 566 5543 -4609
O8 4478 6006 381
C9 -304 -202 -10311
F10 163 -12018 5990
F11 2 237 -464
F12 -5346 6643 4074
H13 858 1309 -3433
H14 -1453 -1586 281
H15 2481 -2076 2840

Work:
O1 78
C2 502
C3 290
Br4 8
O5 280
N6 74
C7 591
O8 525
C9 1049
F10 871
F11 -17
F12 481
H13 267
H14 76
H15 263

Sum of the work: 5338 meV. Energy above the relaxed shape: 5696 meV